Electron affinities of radicals, calculated (isolated molecules, 298.15 K, machine-learned potential, ±0.5 kcal/mol)

{"radical": "CC(=S)O[CH]C#N", "anion": "CC(=S)O[CH-]C#N", "electron_affinity_kcal_per_mol": 48.3}
{"radical": "CC(=S)O[CH]C(=O)O", "anion": "CC(=S)O[CH-]C(=O)O", "electron_affinity_kcal_per_mol": 51.1}
{"radical": "CC(=S)OCB([O])O", "anion": "CC(=S)OCB([O-])O", "electron_affinity_kcal_per_mol": 79.9}
{"radical": "CC(=S)OCC([O])=O", "anion": "CC(=S)OCC(=O)[O-]", "electron_affinity_kcal_per_mol": 90.1}